Bond dissociation enthalpies, calculated (isolated molecules, 298.15 K, some bonds left out, machine-learned potential, ±2 kJ/mol)

**C=Cc1cccc(S(=O)(=O)NCS(C)(=O)=O)c1**

bond	radicals formed	bond dissociation enthalpy (kJ/mol)
C-C	vinyl radical, [CH]=C + CS(=O)(=O)CNS(=O)(=O)c1c[c]ccc1	489
C-H	C=Cc1cc[c]c(S(=O)(=O)NCS(C)(=O)=O)c1 + hydrogen atom, [H]	480
C-H	C=Cc1[c]c(S(=O)(=O)NCS(C)(=O)=O)ccc1 + hydrogen atom, [H]	475
C-H	C=Cc1[c]ccc(S(=O)(=O)NCS(C)(=O)=O)c1 + hydrogen atom, [H]	475
C-H	C=Cc1c[c]cc(S(=O)(=O)NCS(C)(=O)=O)c1 + hydrogen atom, [H]	474
C-H	[CH]=Cc1cccc(S(=O)(=O)NCS(C)(=O)=O)c1 + hydrogen atom, [H]	465
C-H	[CH2]S(=O)(=O)CNS(=O)(=O)c1cccc(C=C)c1 + hydrogen atom, [H]	439
N-H	C=Cc1cccc(S(=O)(=O)[N]CS(C)(=O)=O)c1 + hydrogen atom, [H]	438
C-H	C=[C]c1cccc(S(=O)(=O)NCS(C)(=O)=O)c1 + hydrogen atom, [H]	433
C-N	C=Cc1cccc(S([NH])(=O)=O)c1 + [CH2]S(C)(=O)=O	393
C-H	C=Cc1cccc(S(=O)(=O)N[CH]S(C)(=O)=O)c1 + hydrogen atom, [H]	391
C-S	C=Cc1c[c]ccc1 + CS(=O)(=O)CN[S](=O)=O	363
N-S	C=Cc1cccc([S](=O)=O)c1 + CS(=O)(=O)C[NH]	310
C-S	C=Cc1cccc(S(=O)(=O)NC[S](=O)=O)c1 + methyl radical, [CH3]	303
C-S	[CH2]NS(=O)(=O)c1cccc(C=C)c1 + C[S](=O)=O	278

**NCc1cc(CF)n[nH]1**

bond	radicals formed	bond dissociation enthalpy (kJ/mol)
C-H	NCc1[c]c(CF)n[nH]1 + hydrogen atom, [H]	505
C-C	NCc1c[c]n[nH]1 + [CH2]F	457
N-H	NCC1=CC(CF)=N[N]1 + hydrogen atom, [H]	443
C-C	[CH2]N + FCc1c[c][nH]n1	438
C-F	[CH2]c1cc(CN)[nH]n1 + fluorine atom, [F]	424
N-H	[NH]Cc1cc(CF)n[nH]1 + hydrogen atom, [H]	420
C-H	NCc1cc([CH]F)n[nH]1 + hydrogen atom, [H]	379
C-H	N[CH]c1cc(CF)n[nH]1 + hydrogen atom, [H]	351
C-N	amino radical, [NH2] + [CH2]c1cc(CF)n[nH]1	313

**C#CC1CCCCC1[N+](=O)[O-]**

bond	radicals formed	bond dissociation enthalpy (kJ/mol)
C-H	[C]#CC1CCCCC1[N+](=O)[O-] + hydrogen atom, [H]	559
C-C	[C]#C + O=[N+]([O-])C1[CH]CCCC1	518
C-H	C#CC1CCC[CH]C1[N+](=O)[O-] + hydrogen atom, [H]	419
C-H	C#CC1[CH]CCCC1[N+](=O)[O-] + hydrogen atom, [H]	419
C-H	C#CC1C[CH]CCC1[N+](=O)[O-] + hydrogen atom, [H]	417
C-H	C#CC1CC[CH]CC1[N+](=O)[O-] + hydrogen atom, [H]	416
C-H	C#CC1CCCC[C]1[N+](=O)[O-] + hydrogen atom, [H]	402
C-H	C#C[C]1CCCCC1[N+](=O)[O-] + hydrogen atom, [H]	369
C-N	C#CC1[CH]CCCC1 + O=[N+][O-]	263

**CN(CC(=O)O)N=O**

bond	radicals formed	bond dissociation enthalpy (kJ/mol)
O-H	CN(CC([O])=O)N=O + hydrogen atom, [H]	465
C-O	CN(C[C]=O)N=O + hydroxyl radical, [OH]	458
C-H	[CH2]N(CC(=O)O)N=O + hydrogen atom, [H]	383
C-H	CN([CH]C(=O)O)N=O + hydrogen atom, [H]	354
C-C	[CH2]N(C)N=O + O=[C]O	334
C-N	methyl radical, [CH3] + O=N[N]CC(=O)O	294
C-N	C[N]N=O + [CH2]C(=O)O	265
N-N	C[N]CC(=O)O + [N]=O	185

**O=C(Cc1ccccc1)C(=O)OC(F)(F)F**

bond	radicals formed	bond dissociation enthalpy (kJ/mol)
C-F	O=C(Cc1ccccc1)C(=O)O[C](F)F + fluorine atom, [F]	532
C-H	O=C(Cc1[c]cccc1)C(=O)OC(F)(F)F + hydrogen atom, [H]	474
C-H	O=C(Cc1cc[c]cc1)C(=O)OC(F)(F)F + hydrogen atom, [H]	473
C-H	O=C(Cc1c[c]ccc1)C(=O)OC(F)(F)F + hydrogen atom, [H]	473
C-O	O=[C]C(=O)Cc1ccccc1 + [O]C(F)(F)F	410
C-C	[CH2]C(=O)C(=O)OC(F)(F)F + phenyl radical, [c]1ccccc1	400
C-H	O=C([CH]c1ccccc1)C(=O)OC(F)(F)F + hydrogen atom, [H]	341
C-C	O=[C]Cc1ccccc1 + O=[C]OC(F)(F)F	331
C-C	O=[C]C(=O)OC(F)(F)F + benzyl radical, [CH2]c1ccccc1	312

**NC(=O)c1ccc[nH]1**

bond	radicals formed	bond dissociation enthalpy (kJ/mol)
C-H	NC(=O)c1cc[c][nH]1 + hydrogen atom, [H]	502
C-H	NC(=O)c1[c]cc[nH]1 + hydrogen atom, [H]	497
C-C	N[C]=O + [c]1ccc[nH]1	472
N-H	[NH]C(=O)c1ccc[nH]1 + hydrogen atom, [H]	464
C-N	amino radical, [NH2] + O=[C]c1ccc[nH]1	416
N-H	NC(=O)C1=CC=C[N]1 + hydrogen atom, [H]	399

**CC(C)(C)CC(N)Cc1ccccc1**

bond	radicals formed	bond dissociation enthalpy (kJ/mol)
C-H	CC(C)(C)CC(N)Cc1cc[c]cc1 + hydrogen atom, [H]	472
C-H	CC(C)(C)CC(N)Cc1c[c]ccc1 + hydrogen atom, [H]	471
C-H	CC(C)(C)CC(N)Cc1[c]cccc1 + hydrogen atom, [H]	470
C-C	[CH2]C(N)CC(C)(C)C + phenyl radical, [c]1ccccc1	435
C-H	[CH2]C(C)(C)CC(N)Cc1ccccc1 + hydrogen atom, [H]	426
N-H	CC(C)(C)CC([NH])Cc1ccccc1 + hydrogen atom, [H]	419
C-H	CC(C)(C)[CH]C(N)Cc1ccccc1 + hydrogen atom, [H]	410
C-H	CC(C)(C)CC(N)[CH]c1ccccc1 + hydrogen atom, [H]	379
C-H	CC(C)(C)C[C](N)Cc1ccccc1 + hydrogen atom, [H]	376
C-C	methyl radical, [CH3] + C[C](C)CC(N)Cc1ccccc1	357
C-C	tert-butyl radical, C[C](C)C + [CH2]C(N)Cc1ccccc1	356
C-N	CC(C)(C)C[CH]Cc1ccccc1 + amino radical, [NH2]	354
C-C	[CH2]C(C)(C)C + N[CH]Cc1ccccc1	339
C-C	CC(C)(C)C[CH]N + benzyl radical, [CH2]c1ccccc1	292

**C=CC1CCCC(Cl)N1**

bond	radicals formed	bond dissociation enthalpy (kJ/mol)
C-H	[CH]=CC1CCCC(Cl)N1 + hydrogen atom, [H]	466
C-H	C=[C]C1CCCC(Cl)N1 + hydrogen atom, [H]	459
C-H	C=CC1C[CH]CC(Cl)N1 + hydrogen atom, [H]	431
C-H	C=CC1[CH]CCC(Cl)N1 + hydrogen atom, [H]	428
N-H	C=CC1CCCC(Cl)[N]1 + hydrogen atom, [H]	422
C-H	C=CC1CCC[C](Cl)N1 + hydrogen atom, [H]	404
C-C	vinyl radical, [CH]=C + ClC1CCC[CH]N1	400
C-Cl	C=CC1CCC[CH]N1 + chlorine atom, [Cl]	350
C-H	C=C[C]1CCCC(Cl)N1 + hydrogen atom, [H]	334